Tautomeric equilibria (computed, isolated molecules, 298.15 K, ±3 kJ/mol)

| tautomer A | tautomer B | ΔH (A to B) (kJ/mol) | ΔG (A to B) (kJ/mol) |
| --- | --- | --- | --- |
| C=C(O)c1ccc2c(CO)c[nH]c2c1 | CC(=O)c1ccc2c(CO)c[nH]c2c1 | -57.6 | -58.7 |
| C=C(O)c1ccc2c(c1)N=CC2CO | CC(=O)c1ccc2c(CO)c[nH]c2c1 | -99.5 | -102.6 |
| CC(=O)C1C=CC2=C(CO)C=NC2=C1 | CC(=O)c1ccc2c(CO)c[nH]c2c1 | -147.9 | -146.0 |
| C=C(O)C1C=CC2=C(CO)C=NC2=C1 | CC(=O)c1ccc2c(CO)c[nH]c2c1 | -196.9 | -197.3 |